**Enthalpies of homolysis of CC(C)(C)c1ncnc2ncncc12, calculated (isolated molecules, 298.15 K, machine-learned potential, ±2 kJ/mol)**

bond: radicals formed, enthalpy of homolysis (kJ/mol)
- C-C: [CH3] + C[C](C)c1ncnc2ncncc12, 313.3
- C-C: C[C](C)C + [c]1ncnc2ncncc12, 386.3
- C-H: [CH2]C(C)(C)c1ncnc2ncncc12 + [H], 419.5
- C-H: CC(C)(C)c1ncnc2ncn[c]c12 + [H], 428.3
- C-H: CC(C)(C)c1n[c]nc2ncncc12 + [H], 452.5
- C-H: CC(C)(C)c1ncnc2n[c]ncc12 + [H], 455.0